Calculated tautomeric equilibria (gas phase, 298.15 K, machine-learned potential, ±0.5 kcal/mol)

tautomer A	tautomer B	ΔH (A to B) (kcal/mol)	ΔG (A to B) (kcal/mol)	B at equilibrium (%)
O=Cc1ccc(Cc2ccccc2)s1	OC=c1ccc(=Cc2ccccc2)s1	17.8	17.8	<1
O=Cc1ccc(Cc2ccccc2)s1	O=CC1C=CC(=Cc2ccccc2)S1	15.5	15.4	<1
Cc1cccc(CO)n1	C=C1C=CC=C(CO)N1	23.6	24.0	<1
NC1CCC(=O)C(N)C1	NC1CC=C(O)C(N)C1	8.7	9.2	<1
NC1CCC(=O)C(N)C1	N=C1CC(N)CCC1O	3.7	4.4	<1
NC1CCC(=O)C(N)C1	NC1=CC(N)CCC1O	9.4	9.7	<1
NC1CCC(=O)C(N)C1	NC1=C(O)CCC(N)C1	5.9	6.1	<1
CC(C)(C)C(=O)C(=O)CO	CC(C)(C)C(O)C(=O)C=O	4.7	5.0	<1
CC(C)(C)C(=O)C(=O)CO	CC(C)(C)C(O)=C(O)C=O	1.1	2.3	2
CC(C)(C)C(=O)C(=O)CO	CC(C)(C)C(=O)C(O)=CO	-1.2	-0.4	66
CC(C)(C)C(=O)C(=O)CO	CC(C)(C)C(=O)C(O)C=O	0.3	0.8	22